## Computed conformers (isolated molecules, atoms numbered as in the SMILES, hydrogens last, from a machine-learned potential, ±0.1 kcal/mol)

### COC(=O)[C@]12CS[C@@]1(C(C)=O)CC[C@]2(C)CO

conformer	shape	energy above the lowest (kcal/mol)
1	C1-O2-C3-O4 -6°; O2-C3-C5-C6 146°; S7-C8-C9-C10 -47°; C13-C14-C16-O17 177°; C14-C16-O17-H35 -64°	0.00
2	C1-O2-C3-O4 -3°; O2-C3-C5-C6 -22°; S7-C8-C9-C10 90°; C13-C14-C16-O17 179°; C14-C16-O17-H35 110°; hydrogen bond O17-H···O4 2.28 Å	0.89
3	C1-O2-C3-O4 -5°; O2-C3-C5-C6 62°; S7-C8-C9-C10 24°; C13-C14-C16-O17 49°; C14-C16-O17-H35 169°	0.95
4	C1-O2-C3-O4 0°; O2-C3-C5-C6 -80°; S7-C8-C9-C10 2°; C13-C14-C16-O17 58°; C14-C16-O17-H35 -173°	1.59
5	C1-O2-C3-O4 -4°; O2-C3-C5-C6 -32°; S7-C8-C9-C10 94°; C13-C14-C16-O17 62°; C14-C16-O17-H35 74°	2.53

### COC(=O)[C@]12CS[C@@]1(C(C)=O)CC[C@@]2(C)CO

conformer	shape	energy above the lowest (kcal/mol)
1	C1-O2-C3-O4 3°; O2-C3-C5-C6 -46°; S7-C8-C9-C10 -50°; C13-C14-C16-O17 -179°; C14-C16-O17-H35 -47°	0.00
2	C1-O2-C3-O4 -1°; O2-C3-C5-C6 -39°; S7-C8-C9-C10 98°; C13-C14-C16-O17 -177°; C14-C16-O17-H35 -44°	1.03
3	C1-O2-C3-O4 -3°; O2-C3-C5-C6 68°; S7-C8-C9-C10 17°; C13-C14-C16-O17 44°; C14-C16-O17-H35 -179°	1.63
4	C1-O2-C3-O4 -4°; O2-C3-C5-C6 65°; S7-C8-C9-C10 23°; C13-C14-C16-O17 -63°; C14-C16-O17-H35 -71°	1.76
5	C1-O2-C3-O4 1°; O2-C3-C5-C6 -74°; S7-C8-C9-C10 -3°; C13-C14-C16-O17 -56°; C14-C16-O17-H35 -174°	2.26

### COC(=O)[C@]12CSC[C@]1(CCO)[C@@H](OC)CCN2

conformer	shape	energy above the lowest (kcal/mol)
1	C1-O2-C3-O4 -1°; O2-C3-C5-C6 -67°; C8-C9-C10-C11 -74°; C9-C10-C11-O12 -85°; C10-C11-O12-H30 75°; C3 on C5 axial; C6 on C5 equatorial; C8 on C9 equatorial; C10 on C9 axial; O14 on C13 equatorial; hydrogen bond O12-H···O14 1.85 Å	0.00
2	C1-O2-C3-O4 -2°; O2-C3-C5-C6 -61°; C8-C9-C10-C11 172°; C9-C10-C11-O12 -68°; C10-C11-O12-H30 60°; C3 on C5 axial; C6 on C5 equatorial; C8 on C9 equatorial; C10 on C9 axial; O14 on C13 equatorial; hydrogen bond O12-H···N18 1.86 Å	0.80
3	C1-O2-C3-O4 -2°; O2-C3-C5-C6 -66°; C8-C9-C10-C11 -78°; C9-C10-C11-O12 165°; C10-C11-O12-H30 173°; C3 on C5 axial; C6 on C5 equatorial; C8 on C9 equatorial; C10 on C9 axial; O14 on C13 equatorial	3.03
4	C1-O2-C3-O4 -1°; O2-C3-C5-C6 -67°; C8-C9-C10-C11 -77°; C9-C10-C11-O12 169°; C10-C11-O12-H30 -59°; C3 on C5 axial; C6 on C5 equatorial; C8 on C9 equatorial; C10 on C9 axial; O14 on C13 equatorial	3.05

### COC(=O)[C@]12CSC[C@@]1(CCO)[C@@H](OC)CCN2

conformer	shape	energy above the lowest (kcal/mol)
1	C1-O2-C3-O4 0°; O2-C3-C5-C6 -42°; C8-C9-C10-C11 30°; C9-C10-C11-O12 70°; C10-C11-O12-H30 -36°; C3 on C5 axial; C6 on C5 equatorial; C8 on C9 axial; C10 on C9 equatorial; O14 on C13 equatorial; hydrogen bond O12-H···O14 1.80 Å	0.00
2	C1-O2-C3-O4 0°; O2-C3-C5-C6 -42°; C8-C9-C10-C11 86°; C9-C10-C11-O12 -62°; C10-C11-O12-H30 73°; C3 on C5 axial; C6 on C5 equatorial; C8 on C9 axial; C10 on C9 equatorial; O14 on C13 equatorial; hydrogen bond O12-H···O14 1.93 Å	0.32
3	C1-O2-C3-O4 -1°; O2-C3-C5-C6 -30°; C8-C9-C10-C11 -165°; C9-C10-C11-O12 -66°; C10-C11-O12-H30 84°; C3 on C5 axial; C6 on C5 equatorial; C8 on C9 axial; C10 on C9 equatorial; O14 on C13 equatorial; hydrogen bond O12-H···O4 1.93 Å	1.56
4	C1-O2-C3-O4 0°; O2-C3-C5-C6 -43°; C8-C9-C10-C11 31°; C9-C10-C11-O12 -88°; C10-C11-O12-H30 39°; C3 on C5 axial; C6 on C5 equatorial; C8 on C9 axial; C10 on C9 equatorial; O14 on C13 equatorial	1.67
5	C1-O2-C3-O4 -2°; O2-C3-C5-C6 -44°; C8-C9-C10-C11 -73°; C9-C10-C11-O12 -76°; C10-C11-O12-H30 -52°; C3 on C5 axial; C6 on C5 equatorial; C8 on C9 axial; C10 on C9 equatorial; O14 on C13 equatorial	2.34